Isomers (computed, gas phase, 298.15 K)

C16H28O2S (±0.3 kcal/mol)

isomer	relative enthalpy (kcal/mol)
C=C[C@H]1CCCCC[C@H]2[C@@H]1CCCC[C@@H]2S(C)(=O)=O	0.0
C=C[C@H]1CCCCC[C@H]2[C@@H]1CCCC[C@H]2S(C)(=O)=O	3.1
C=C[C@H]1CCCCC[C@@H]2[C@H]1CCCC[C@H]2S(C)(=O)=O	4.0
C=C[C@H]1CCCCC[C@H]2[C@H]1CCCC[C@@H]2S(C)(=O)=O	5.1

C7H16N2O (±0.2 kcal/mol)

isomer	relative enthalpy (kcal/mol)
CC(C)/C(CN(C)C)=N\O	0.0
CC(C)/C(CN(C)C)=N/O	1.4

C12H8N6O (±0.8 kcal/mol)

isomer	relative enthalpy (kcal/mol)
O=C(Nc1cnncn1)c1cccc2nccnc12	0.0
O=C(Nc1ncccn1)c1ccnc2nnccc12	6.9

C6H12N2O3S (±0.5 kcal/mol)

isomer	relative enthalpy (kcal/mol)
CSCNC(=O)NCOC(C)=O	0.0
COC(=O)CNC(=O)NCSC	6.6
C=CCNC(=O)NCS(C)(=O)=O	29.3
CC(=O)NC/N=C/CS(C)(=O)=O	30.1
CC(=O)NC/C=N/CS(C)(=O)=O	32.5
CO/C(C[S@](C)=O)=N/CC(N)=O	39.3
CC(=O)NCC(=N)OC[S@](C)=O	39.6
CC(=O)N[C@H](CCS)C[N+](=O)[O-]	70.5

C8H9NO3S (±0.6 kcal/mol)

isomer	relative enthalpy (kcal/mol)
CC(=O)Nc1cscc1OC(C)=O	0.0
NC(=O)CSC(=O)Cc1ccco1	8.9

C8H10O2 (±0.2 kcal/mol)

isomer	relative enthalpy (kcal/mol)
O=CCC(=O)/C=C/C1CC1	0.0
O=CCC(=O)/C=C\C1CC1	0.4

C14H14N2 (±0.3 kcal/mol)

isomer	relative enthalpy (kcal/mol)
C#CC/C=C/N(C)Cc1ccc(C#N)cc1	0.0
C#CC/C=C\N(C)Cc1ccc(C#N)cc1	3.6

C20H26N2O (±1 kcal/mol)

isomer	relative enthalpy (kcal/mol)
O=C(C[C@@H]1C[C@H](CC2CCCCC2)C1)c1nc2ccccc2[nH]1	0.0
O[C@H](c1cncc2ccccc12)[C@H]1NC[C@H]2CCCCCC[C@@H]21	4.1
c1ccc(OCc2ccncn2)c(CCC2CCCCCC2)c1	12.7
c1ccc2c(OC[C@H]3CCNCC[C@H]4CCC[C@@H]43)cncc2c1	14.5
CC(=O)N(C#C[C@H]1CCCCc2ccncc2C1)C1CCCC1	34.5